Calculated tautomers (gas phase, 298.15 K, ±1.4 to 3 kJ/mol)

tautomer A	tautomer B	ΔH (A to B) (kJ/mol)	ΔG (A to B) (kJ/mol)
COC(O)=CC=CCS(C)(=O)=O	COC(=O)CC=CCS(C)(=O)=O	-82.6	-82.8
CS(=O)(=O)C(Cc1ccc(C#N)cc1)N=O	CS(=O)(=O)C(Cc1ccc(C#N)cc1)=NO	-70.8	-67.7
O=C1COC(Br)=N1	Oc1coc(Br)n1	28.1	28.1
O=CC1=C(O)OC(CO)C1	O=CC1CC(CO)OC1=O	-33.7	-37.4
O=C1OC(CO)CC1=CO	O=CC1CC(CO)OC1=O	3.6	0.0
CC(C)C1=CC([N+](=O)[O-])N=N1	CC(C)c1cc([N+](=O)[O-])n[nH]1	-117.9	-116.9
CC(C)c1cc([N+](=O)[O-])[nH]n1	CC(C)c1cc([N+](=O)[O-])n[nH]1	1.3	0.6
CC(C)C1=CC(=[N+]([O-])O)N=N1	CC(C)c1cc([N+](=O)[O-])n[nH]1	-100.0	-102.1
CC(C)=C1NC(Br)=CS1	CC(C)c1nc(Br)cs1	-90.9	-85.3
C#CC1CCC(C(N)=O)C(OC(=C)O)C1	C#CC1CCC(C(N)=O)C(OC(C)=O)C1	-102.1	-104.5
C#CC1CCC(=C(N)O)C(OC(=C)O)C1	C#CC1CCC(C(N)=O)C(OC(C)=O)C1	-207.8	-209.1
C#CC1CCC(=C(N)O)C(OC(C)=O)C1	C#CC1CCC(C(N)=O)C(OC(C)=O)C1	-101.9	-100.5
C#CC1CCC(C(=N)O)C(OC(C)=O)C1	C#CC1CCC(C(N)=O)C(OC(C)=O)C1	-50.7	-50.0
O=C(Br)C(O)OCC1CC1	O=C(OCC1CC1)C(O)Br	-52.2	-49.2
OC(Br)=C(O)OCC1CC1	O=C(OCC1CC1)C(O)Br	-129.8	-127.9
NC(=O)N=c1cc[nH]cc1	NC(=O)Nc1ccncc1	-49.3	-49.6
N=C(O)Nc1ccncc1	NC(=O)Nc1ccncc1	-62.4	-63.3
NC(O)=Nc1ccncc1	NC(=O)Nc1ccncc1	-48.0	-48.7
N=C(O)N=c1cc[nH]cc1	NC(=O)Nc1ccncc1	-109.3	-111.2
C=C(O)C=C(O)CC#N	CC(=O)CC(=O)CC#N	-61.2	-65.3
CC(O)=CC(O)=CC#N	CC(=O)CC(=O)CC#N	-26.8	-31.3
C=C(O)CC(=O)CC#N	CC(=O)CC(=O)CC#N	-51.1	-52.8
C=C(O)CC(O)=CC#N	CC(=O)CC(=O)CC#N	-64.7	-69.7
C=C(O)OC(CN=C(C)O)C(=O)NCN	CC(=O)NCC(OC(C)=O)C(=O)NCN	-173.7	-173.1
C=C(O)NCC(OC(C)=O)C(=O)NCN	CC(=O)NCC(OC(C)=O)C(=O)NCN	-116.5	-119.2
CC(=O)NCC(OC(C)=O)C(O)=NCN	CC(=O)NCC(OC(C)=O)C(=O)NCN	-41.9	-47.7
C=C(O)OC(CNC(C)=O)C(=O)NCN	CC(=O)NCC(OC(C)=O)C(=O)NCN	-116.3	-122.2
Cc1ccc(C=C(N)S)cc1	Cc1ccc(CC(N)=S)cc1	-50.2	-49.5
Cc1ccc(CC(=N)S)cc1	Cc1ccc(CC(N)=S)cc1	-36.7	-35.3